**Geometry, calculated (gas phase, Å, at the energy minimum)**

26
C12H10N2O2
C 0.19 2.11 1.04
C -0.88 2.87 1.50
C 0.71 -3.37 1.62
H -0.89 3.22 2.53
H 2.21 0.89 -0.09
H 1.65 1.08 -1.77
N 1.03 -1.35 0.34
H -0.82 1.60 -2.14
O 1.23 -2.66 2.62
C -1.91 2.72 -0.67
C 0.93 -0.65 -0.79
H 1.00 1.86 1.71
H -2.73 2.96 -1.34
O 0.35 -4.51 1.73
H -2.77 3.76 1.00
C -1.94 3.17 0.65
C 0.59 -2.61 0.32
H -0.28 -4.22 -0.79
N 0.45 -1.13 -1.94
H 1.43 -1.78 2.25
C 0.07 -3.20 -0.81
C 0.02 -2.39 -1.94
C -0.84 1.96 -1.12
C 0.22 1.65 -0.27
H -0.37 -2.77 -2.88
C 1.36 0.79 -0.76
SMILES: O=C(O)c1ccnc(Cc2ccccc2)n1

32
C11H16N2O2S
H 0.40 0.68 2.55
H 0.84 0.16 -5.21
C -1.02 -0.02 1.30
C 1.54 0.94 -1.99
H 0.00 -0.74 4.40
H -1.71 1.91 -2.23
H 0.38 -2.99 3.33
H 2.70 0.09 -3.58
H -1.14 -2.77 1.41
H -2.03 -0.43 1.42
C 0.30 1.45 -1.63
H 0.48 -3.07 0.81
H -1.43 -1.35 3.59
C -0.42 -0.99 3.42
C -0.75 1.50 -2.54
O 1.25 1.81 0.74
O -0.42 3.43 -0.12
N -0.52 0.25 2.64
C 0.40 -2.08 2.73
H 1.44 -1.75 2.67
C 0.69 0.52 -4.20
C -0.14 -2.34 1.33
H 0.81 -0.66 0.37
S 0.06 2.09 -0.00
N -1.21 1.23 0.56
H 2.34 0.92 -1.26
H -1.83 1.87 1.04
C -0.20 -1.04 0.53
C 1.73 0.48 -3.28
H -0.65 -1.21 -0.46
H -1.36 1.07 -4.54
C -0.55 1.03 -3.83
SMILES: O=S(=O)(N[C@H]1CCCCN1)c1ccccc1

38
C13H23NS
H 2.03 -3.04 -3.25
H -0.17 3.75 -0.02
H 0.25 -1.29 3.23
H -2.47 2.24 3.21
C -1.55 2.06 2.65
C 1.91 -2.46 -1.18
H 1.03 1.58 -0.56
H 0.37 0.19 -2.42
H -0.54 1.83 -1.27
H -1.83 3.89 1.60
S 1.69 -1.75 1.44
C 1.45 -1.29 -0.31
H 0.60 0.79 2.02
H -0.61 -1.78 -0.33
H -2.23 0.20 2.20
C 0.24 -1.88 -2.94
H 1.33 -3.34 -0.89
H -0.73 2.45 3.26
C -0.25 2.85 0.59
C -0.03 1.64 -0.33
C -0.00 -0.91 -0.60
H 2.32 -1.33 -2.97
H -0.68 -1.95 1.90
H -1.61 0.27 0.11
N -1.38 0.62 2.56
C -1.59 2.86 1.34
H 0.08 -1.67 -4.00
H -0.37 -2.75 -2.69
H -1.26 -0.45 -2.29
H 2.09 -0.42 -0.51
H 0.55 2.92 1.32
C -0.25 0.17 1.75
C 0.11 -1.25 2.16
H -2.39 2.50 0.70
C -0.21 -0.68 -2.10
C -0.52 0.29 0.23
H 2.95 -2.68 -0.96
C 1.70 -2.19 -2.66
SMILES: C1CC[C@H]2[C@H]3CCCC[C@@H]3SC[C@@H]2NC1

38
C13H23NS
H 0.79 0.64 -1.10
C 0.06 0.49 0.92
H 2.20 0.65 1.03
H 1.25 -2.18 -2.47
H 1.23 2.39 4.23
C 0.01 0.08 -0.57
S 1.74 -1.62 1.56
H -2.47 -1.81 -1.69
H -1.00 0.30 -3.29
H 1.83 -2.89 -0.41
C -1.35 0.50 -1.16
H -0.71 -0.08 1.46
H -0.94 1.92 3.14
C 1.40 0.16 1.59
H -2.13 0.18 -0.46
H 1.98 2.65 2.66
H 0.72 0.05 3.62
N 0.42 -1.64 -2.27
C -0.23 1.98 1.11
H -0.87 -3.32 -2.53
C -0.15 2.43 2.57
H -0.35 3.50 2.63
C -1.75 0.01 -2.55
H -0.53 -2.32 -3.95
C 1.47 0.60 3.05
H -1.22 2.23 0.72
H -1.39 1.59 -1.17
H 0.49 2.56 0.52
C 1.66 -1.83 -0.22
C -2.00 -1.49 -2.62
H -2.72 -1.72 -3.41
H 2.47 -1.26 -0.69
H -2.68 0.54 -2.81
C 1.20 2.09 3.18
C 0.33 -1.40 -0.82
H -0.46 -2.03 -0.37
C -0.73 -2.28 -2.88
H 2.44 0.34 3.46
SMILES: C1CC[C@H]2[C@@H]3CCCC[C@H]3SC[C@@H]2NC1

14
C5H5ClN2O
H 2.79 1.67 -0.02
C 1.41 0.11 -0.23
H 1.14 2.21 -0.48
C -2.01 0.06 0.39
C -0.59 -1.45 -0.32
H -2.68 -2.03 -0.10
H -2.89 0.60 0.71
Cl 0.18 -2.85 -0.88
C 1.72 1.52 0.14
C -1.91 -1.29 -0.03
H 1.45 1.72 1.17
N 0.04 -0.25 -0.09
O 2.21 -0.70 -0.62
N -0.85 0.68 0.36
SMILES: CC(=O)n1nccc1Cl

17
C3H6N4O4
N -0.50 -2.51 0.94
O -0.36 -3.21 3.02
C 0.25 2.84 -1.53
O 0.81 -1.47 2.42
O 1.21 1.90 0.47
H -1.25 -3.18 0.92
H -0.46 3.52 -1.05
C -0.58 -1.51 -0.05
O -1.41 -1.65 -0.93
C 0.58 1.74 -0.56
H -0.18 2.47 -2.45
H 0.85 -0.27 0.82
H 1.16 3.40 -1.74
H -0.59 0.33 -1.59
N 0.15 0.50 -0.93
N 0.02 -2.38 2.22
N 0.31 -0.51 0.01
SMILES: CC(=O)NNC(=O)N[N+](=O)[O-]